## Conformers (computed, gas phase, atoms numbered as in the SMILES, hydrogens last, ±0.1 kcal/mol)

### CC(C)/C=C/C=C/CC#N

conformer: shape | energy above the lowest (kcal/mol)
1: C1-C2-C4-C5 -119°; C4-C5-C6-C7 180°; C6-C7-C8-C9 0° | 0.00
2: C1-C2-C4-C5 -119°; C4-C5-C6-C7 180°; C6-C7-C8-C9 123° | 0.70
3: C1-C2-C4-C5 2°; C4-C5-C6-C7 -179°; C6-C7-C8-C9 124° | 0.95
4: C1-C2-C4-C5 3°; C4-C5-C6-C7 -179°; C6-C7-C8-C9 -121° | 0.95
5: C1-C2-C4-C5 -119°; C4-C5-C6-C7 -36°; C6-C7-C8-C9 0° | 3.01

### CC(C)/C=C/C=C\CC#N

1: C1-C2-C4-C5 120°; C4-C5-C6-C7 180°; C6-C7-C8-C9 -118° | 0.00
2: C1-C2-C4-C5 -4°; C4-C5-C6-C7 179°; C6-C7-C8-C9 -120° | 0.20
3: C1-C2-C4-C5 -122°; C4-C5-C6-C7 -178°; C6-C7-C8-C9 -120° | 0.21
4: C1-C2-C4-C5 121°; C4-C5-C6-C7 44°; C6-C7-C8-C9 -100° | 1.69
5: C1-C2-C4-C5 118°; C4-C5-C6-C7 -42°; C6-C7-C8-C9 -141° | 2.30

### CC(C)/C=C\C=C/CC#N

1: C1-C2-C4-C5 -120°; C4-C5-C6-C7 179°; C6-C7-C8-C9 118° | 0.00
2: C1-C2-C4-C5 108°; C4-C5-C6-C7 179°; C6-C7-C8-C9 124° | 0.02
3: C1-C2-C4-C5 126°; C4-C5-C6-C7 -60°; C6-C7-C8-C9 117° | 0.95
4: C1-C2-C4-C5 -112°; C4-C5-C6-C7 -59°; C6-C7-C8-C9 -134° | 1.66